Distorted molecules: computed forces (eV/Å, ±0.009) and positions (Å); atoms in the order of the SMILES, hydrogens last

C#CC[C@](O)(C#N)c1ccc(C)cc1

Energy above the relaxed shape: 0.566 eV

atom Fx Fy Fz x y z
C1 1.420 -0.508 1.760 -3.057 1.952 -3.324
C2 -1.221 0.654 -1.486 -2.303 1.752 -2.379
C3 -0.479 -1.184 0.194 -1.379 1.485 -1.291
C4 -2.809 0.622 0.943 -1.127 -0.070 -1.179
O5 1.312 -0.731 -0.622 -0.766 -0.604 -2.379
C6 8.626 4.096 -2.587 -2.462 -0.711 -0.751
N7 -7.779 -3.530 2.412 -3.421 -1.143 -0.453
C8 1.899 -0.312 0.783 -0.126 -0.312 -0.117
C9 -1.694 0.191 -1.167 1.238 -0.497 -0.479
C10 1.913 -0.153 0.576 2.192 -0.642 0.475
C11 -0.433 0.260 -1.242 1.919 -0.618 1.850
C12 0.626 -0.980 1.041 2.972 -0.782 2.860
C13 -1.303 0.407 0.581 0.598 -0.463 2.196
C14 1.151 -0.451 -0.854 -0.429 -0.275 1.252
H15 -0.274 0.096 -0.329 -3.729 2.098 -4.119
H16 0.781 0.512 -0.235 -0.418 1.901 -1.479
H17 -0.074 -0.034 -0.091 -1.738 1.863 -0.333
H18 -0.427 0.303 -0.170 -1.328 -0.291 -3.083
H19 -0.170 0.013 0.562 1.507 -0.531 -1.542
H20 -0.552 0.051 0.239 3.236 -0.768 0.145
H21 0.102 0.583 0.008 2.976 -1.851 3.168
H22 -0.323 0.181 0.143 3.976 -0.583 2.468
H23 0.231 -0.189 -0.497 2.770 -0.190 3.771
H24 0.146 0.008 -0.291 0.311 -0.454 3.251
H25 -0.667 0.093 0.328 -1.438 -0.168 1.564

C=CCN(C)C=O

Energy above the relaxed shape: 4.986 eV

atom Fx Fy Fz x y z
C1 -6.918 4.119 -0.255 2.730 0.157 -0.071
C2 4.845 6.605 -2.283 1.458 -0.432 0.239
C3 5.690 3.477 9.709 0.247 0.193 0.719
N4 -5.518 1.624 -9.007 -0.951 -0.043 0.326
C5 -7.866 -1.259 1.945 -1.023 0.655 -1.062
C6 5.762 0.660 6.063 -1.855 -1.034 0.560
O7 -1.252 -1.190 -0.510 -1.656 -1.624 1.616
H8 0.629 -2.742 1.154 2.588 1.344 -0.353
H9 1.954 -1.748 -0.487 3.474 -0.229 -0.658
H10 0.057 -7.690 0.729 1.511 -1.358 0.401
H11 0.617 0.962 -2.292 0.178 -0.216 1.903
H12 -0.690 -2.675 -0.863 0.471 1.393 0.931
H13 3.443 1.936 0.458 -2.187 0.088 -1.467
H14 1.183 -1.547 -0.383 -1.338 1.747 -0.925
H15 1.615 -0.143 -1.036 -0.296 0.355 -1.734
H16 -3.552 -0.389 -2.941 -2.640 -1.128 -0.031

NC/N=C\C=C\C1CC1

Energy above the relaxed shape: 5.217 eV

atom Fx Fy Fz x y z
N1 1.965 4.088 0.410 -2.123 -3.385 1.732
C2 -0.745 2.440 3.054 -1.350 -2.134 1.125
N3 0.483 -1.186 -0.757 -2.156 -1.356 0.138
C4 -1.898 -1.528 -0.195 -1.625 -0.355 -0.513
C5 -0.509 7.492 -4.869 -0.348 0.165 -0.176
C6 -16.324 -14.274 -2.063 0.018 1.583 -0.735
C7 14.935 6.914 1.841 1.100 2.114 -0.752
C8 0.457 -1.732 -0.572 2.435 1.636 -1.319
C9 0.288 4.560 -0.842 2.329 1.599 0.190
H10 -1.206 -1.449 -1.129 -2.145 -3.894 0.900
H11 0.974 -0.575 -1.125 -3.038 -3.044 2.100
H12 -1.682 0.207 0.353 -0.297 -2.431 0.784
H13 0.060 -2.921 -1.686 -1.234 -1.226 2.000
H14 1.767 -0.059 1.900 -2.322 0.005 -1.394
H15 1.841 -1.606 3.027 0.194 -0.093 0.617
H16 0.788 0.545 2.091 -0.667 1.693 -1.697
H17 0.811 1.631 0.023 0.952 3.154 -0.842
H18 -1.106 -0.473 1.028 3.154 2.307 -1.871
H19 0.075 0.817 0.466 2.342 0.648 -1.829
H20 -1.034 -2.366 -0.877 2.833 2.542 0.698
H21 0.061 -0.523 -0.078 2.159 0.746 0.804

C=C/C=C(\C(=O)O)C(=O)c1ccc([N+](=O)[O-])cc1

Energy above the relaxed shape: 1.280 eV

atom Fx Fy Fz x y z
C1 0.030 0.002 0.024 0.442 3.878 0.912
C2 -0.070 -0.112 -0.059 -0.386 3.355 -0.005
C3 0.190 0.098 0.255 -0.284 1.952 -0.346
C4 -0.063 -0.934 -0.796 -1.007 1.253 -1.254
C5 -0.196 -0.053 -0.434 -2.094 1.907 -2.068
O6 0.045 0.034 0.122 -2.691 2.876 -1.678
O7 -0.013 0.310 0.327 -2.358 1.353 -3.250
C8 -0.879 -2.338 -5.422 -0.626 -0.150 -1.535
O9 1.085 3.260 7.140 -0.834 -0.748 -2.865
C10 -0.281 0.064 -1.031 -0.015 -0.992 -0.463
C11 0.087 -0.124 -0.066 0.934 -1.944 -0.842
C12 0.011 0.015 -0.022 1.494 -2.787 0.105
C13 0.001 0.008 0.013 1.069 -2.674 1.420
N14 0.017 -0.024 -0.006 1.654 -3.569 2.432
O15 -0.014 0.012 0.005 1.270 -3.444 3.584
O16 -0.004 0.008 -0.002 2.487 -4.377 2.052
C17 0.004 0.031 -0.007 0.113 -1.756 1.822
C18 -0.084 0.088 0.078 -0.425 -0.903 0.868
H19 -0.001 -0.011 -0.010 0.388 4.921 1.188
H20 0.002 0.003 0.002 1.187 3.268 1.408
H21 -0.014 0.003 -0.009 -1.140 3.952 -0.491
H22 0.022 0.006 -0.019 0.507 1.419 0.170
H23 0.183 -0.357 -0.086 -1.799 0.556 -3.355
H24 -0.031 0.015 0.020 1.221 -2.016 -1.881
H25 -0.005 0.003 -0.002 2.238 -3.523 -0.155
H26 0.000 0.007 -0.019 -0.196 -1.720 2.855
H27 -0.020 -0.010 0.002 -1.180 -0.185 1.155